Tautomers (calculated, isolated molecules, 298.15 K, from a machine-learned potential, ±0.4 kcal/mol)

tautomer A,tautomer B,ΔH (A to B) (kcal/mol),ΔG (A to B) (kcal/mol),B at equilibrium (%)
COc1ccc(C2CN=NN2)cc1,COc1ccc(C2CNN=N2)cc1,0.9,0.8,20
CP(C)C1CN=NN1,CP(C)C1CNN=N1,-1.5,-1.6,94
CS(=O)C1CN=NN1,CS(=O)C1CNN=N1,1.3,1.5,7
ClC1CN=NN1,ClC1CNN=N1,4.4,4.4,<1
FC(F)(F)C1CN=NN1,FC(F)(F)C1CNN=N1,1.4,1.3,10
FC(F)C1CN=NN1,FC(F)C1CNN=N1,0.8,0.7,25
FCC1CN=NN1,FCC1CNN=N1,1.0,0.9,18
N#CC1CN=NN1,N#CC1CNN=N1,0.8,0.8,22
N#CCC1CN=NN1,N#CCC1CNN=N1,0.1,0.0,48
NC(=O)N1CCN=N1,N=C(O)N1CCN=N1,16.0,16.5,<1
NC1CN=NN1,NC1CNN=N1,0.8,0.6,25
O=C(O)CC1CN=NN1,OC(O)=CC1CNN=N1,21.9,21.9,<1
O=C(O)CC1CN=NN1,O=C(O)CC1CNN=N1,0.7,0.3,36
O=C(O)CC1CN=NN1,OC(O)=CC1CN=NN1,22.8,22.9,<1